A distorted molecule: calculated positions (pm), displacements from the relaxed shape (pm), forces (nN, ±0.014) and work on the way back, half of force times distance (zJ); atoms in the order of the SMILES, hydrogens last

C[C@H](CN)CF

C1: at (11.3, -165.4, 67.6); moved by (-11.0, 2.2, 6.3); force (8.941, 0.322, -8.241); work (75)
C2: at (28.6, -13.0, 47.0); moved by (-3.1, 3.6, 3.4); force (0.378, -2.829, -1.029); work (7)
C3: at (-101.0, 48.5, 12.6); moved by (4.5, 6.7, 1.5); force (-3.826, -4.333, -0.733); work (24)
N4: at (-94.6, 187.2, -9.5); moved by (4.5, 0.7, -0.5); force (-5.686, 3.008, 3.672); work (13)
C5: at (130.4, 18.2, -59.5); moved by (-3.4, -2.5, 1.9); force (2.817, 3.612, -0.762); work (10)
F6: at (94.1, -21.4, -191.2); moved by (2.2, 1.8, -4.1); force (-0.101, 0.089, 2.015); work (4)
H7: at (-14.0, -212.4, -33.6); moved by (-5.6, 2.7, -1.8); force (0.009, 0.961, 2.249); work (1)
H8: at (-51.9, -193.3, 136.6); moved by (-1.2, -0.1, -1.4); force (-5.560, -1.928, 5.731); work (1)
H9: at (115.2, -214.7, 91.2); moved by (-3.1, -4.7, 0.6); force (-2.887, 1.585, -0.327); work (-1)
H10: at (58.7, 31.4, 139.3); moved by (-7.6, 1.8, 2.8); force (1.137, 0.702, 0.923); work (2)
H11: at (-169.4, 23.5, 96.2); moved by (2.1, 1.3, 0.6); force (0.414, 0.875, -0.332); work (-1)
H12: at (-149.1, -11.9, -72.1); moved by (-2.5, 0.0, 2.9); force (1.127, 1.217, 1.007); work (0)
H13: at (-67.4, 207.6, -100.5); moved by (0.6, 0.2, 2.4); force (0.630, 0.783, -2.916); work (3)
H14: at (-197.7, 222.1, 4.0); moved by (-6.3, -4.7, 4.5); force (4.517, -0.664, -1.009); work (15)
H15: at (147.8, 134.3, -64.6); moved by (1.0, 5.7, 2.7); force (-0.718, -3.386, 0.078); work (10)
H16: at (230.6, -24.8, -38.0); moved by (0.5, 1.4, 3.2); force (-1.195, -0.013, -0.327); work (1)

Sum of the work: 164 zJ. Energy above the relaxed shape: 162 zJ